Isomers, computed (gas phase, 298.15 K)

C5H6F3N (±0.008 eV):

| isomer | relative enthalpy (eV) |
| --- | --- |
| C=C[C@@H]1N[C@H]1C(F)(F)F | 0.000 |
| C=C[C@@H]1N[C@@H]1C(F)(F)F | 0.068 |

C12H17F3O2Si (±0.03 eV):

| isomer | relative enthalpy (eV) |
| --- | --- |
| C[Si](C)(C)CC(O)(O)c1ccc(C(F)(F)F)cc1 | 0.000 |
| C[Si](C)(COC(F)(F)F)[C@@H]1CCc2ccoc2C1 | 1.111 |

C11H19F3O2 (±0.03 eV):

| isomer | relative enthalpy (eV) |
| --- | --- |
| C[C@@H](OC(F)(F)F)[C@@H](O)CC1CCCCC1 | 0.000 |
| COCC(C)(C)[C@@H]1CCC[C@H]1OC(F)(F)F | 0.625 |

C11H19N (±0.01 eV):

| isomer | relative enthalpy (eV) |
| --- | --- |
| C1CN[C@@H]2[C@@H](C1)C[C@H]1CCC[C@H]12 | 0.000 |
| C1CN[C@@H]2[C@@H](C1)C[C@@H]1CCC[C@@H]12 | 0.013 |
| C1CN[C@@H]2[C@H](C1)C[C@@H]1CCC[C@@H]12 | 0.032 |
| C1CN[C@@H]2[C@@H](C1)C[C@H]1CCC[C@@H]12 | 0.754 |

C12H17N5S (±0.012 eV):

| isomer | relative enthalpy (eV) |
| --- | --- |
| C[C@H](C[C@H](C)c1cncnn1)c1sccc1NN | 0.000 |
| C[C@@H](C[C@H](C)c1sccc1NN)c1cncnn1 | 0.031 |

C7H12O2Si (±0.02 eV):

| isomer | relative enthalpy (eV) |
| --- | --- |
| CC(=O)OC1=CCC[C@@H]1[SiH3] | 0.000 |
| C=C(C)[C@@H]1C(=O)OC[C@H]1[SiH3] | 0.056 |
| C=CCCOC(=O)/C=C\[SiH3] | 0.721 |

C11H13F3Si (±0.03 eV):

| isomer | relative enthalpy (eV) |
| --- | --- |
| C=CC[SiH2]Cc1ccc(C(F)(F)F)cc1 | 0.000 |
| C=CCC[SiH2]c1ccc(C(F)(F)F)cc1 | 0.214 |
| FC(F)(F)c1ccc([C@@H]2CC[C@H]2[SiH3])cc1 | 0.606 |

C10H11NO2S (±0.01 eV):

| isomer | relative enthalpy (eV) |
| --- | --- |
| CS/C=C/C(=O)OCc1ccncc1 | 0.000 |
| CS/C=C\C(=O)OCc1ccncc1 | 0.002 |